Acidities, calculated (isolated molecules, 298.15 K, ±0.02 eV):

CCC(N)CC1CC1:

ion formed: atom, deprotonation enthalpy (eV)
CCC([NH-])CC1CC1: N, 16.984

CCC(N)CCN:

CCC([NH-])CCN: N, 16.737
CCC(N)CC[NH-]: N, 16.882

CCC(N)CF:

CCC([NH-])CF: N, 16.825

CCC(N)CNC(C)=O:

CCC(N)C[N-]C(C)=O: N, 15.484
[CH2-]C(=O)NCC(N)CC: C, 16.266
CCC([NH-])CNC(C)=O: N, 16.424

CCC(N)COC(C)=O:

[CH2-]C(=O)OCC(N)CC: C, 15.913
CCC([NH-])COC(C)=O: N, 16.772

CCC(N)C[N+](=O)[O-]:

CCC(N)[CH-][N+](=O)[O-]: C, 15.239
CCC([NH-])C[N+](=O)[O-]: N, 16.325

CCC(N)Cc1ccccc1:

CCC([NH-])Cc1ccccc1: N, 16.831

CCCC(N)CC:

CCCC([NH-])CC: N, 16.991

CCCC(N)CC(=O)O:

CCCC(N)CC(=O)[O-]: O, 14.813
CCCC(N)[CH-]C(=O)O: C, 15.833

CCCC(N)CC(C)C:

CCCC([NH-])CC(C)C: N, 16.921

CCCC(N)CC(F)(F)F:

CCCC([NH-])CC(F)(F)F: N, 16.698